Electron affinities of radicals (calculated, isolated molecules, 298.15 K, machine-learned potential, ±0.6 kcal/mol)

radical: anion, electron affinity (kcal/mol)
- COC[N]S(=O)(=O)c1cccc(CN)c1: COC[N-]S(=O)(=O)c1cccc(CN)c1, 78.1
- COCNS(=O)(=O)c1cccc(C[NH])c1: COCNS(=O)(=O)c1cccc(C[NH-])c1, 34.6
- COC[N]S(=O)(=O)c1cccc(Cl)c1: COC[N-]S(=O)(=O)c1cccc(Cl)c1, 82.2
- COC[N]S(=O)(=O)c1cccc(N(C)C)c1: COC[N-]S(=O)(=O)c1cccc(N(C)C)c1, 75.7